Reaction thermochemistry (calculated, gas phase, 298.15 K, from a machine-learned potential, ±0.8 kcal/mol)

reaction,reaction enthalpy (kcal/mol),Gibbs energy of reaction (kcal/mol),log10 K
CN(C)c1cccc(OCC(=O)O)c1 + ClCl -> CN(CCl)c1cccc(OCC(=O)O)c1 + Cl,-32.7,-31.7,23.2
CN(C)c1cccc(OCC(=O)O)c1 + O[N+](=O)[O-] -> CN(C)c1cc(OCC(=O)O)ccc1[N+](=O)[O-] + O,-24.3,-21.9,16.1
CN(C)c1cccc(OCC(F)(F)F)c1 + C -> CC(F)(F)F + COc1cccc(N(C)C)c1,-0.4,-2.1,1.5
CN(C)c1cccc(OCC(F)(F)F)c1 + ClCl -> CN(C)c1cc(OCC(F)(F)F)ccc1Cl + Cl,-26.6,-25.4,18.6
CN(C)c1cccc(OCC(N)=O)c1 + C -> CCOc1cccc(N(C)C)c1 + NC=O,8.1,5.2,-3.8
CN(C)c1cccc(OCC(N)=O)c1 + ClCl -> CN(CCl)c1cccc(OCC(N)=O)c1 + Cl,-33.0,-32.0,23.4
CN(C)c1cccc(OCC=O)c1 + ClCl -> CN(C)c1cccc(OCC=O)c1Cl + Cl,-24.9,-24.2,17.7
CN(C)c1cccc(OCC=O)c1 + C#N -> CN(C)c1cccc(OCC(O)C#N)c1,-15.4,-4.1,3.0
CN(C)c1cccc(OCCc2ccccc2)c1 + ClCl -> CN(C)c1cccc(OC(Cl)Cc2ccccc2)c1 + Cl,-33.1,-32.0,23.5
CN(C)c1cccc(OCCc2ccccc2)c1 + O[N+](=O)[O-] -> CN(C)c1cccc(OCCc2ccccc2)c1[N+](=O)[O-] + O,-23.8,-21.7,15.9
CN(C)c1cccc(OCCl)c1 + O -> CN(C)c1cccc(OCO)c1 + Cl,0.4,0.8,-0.6
CN(C)c1cccc(OCCl)c1 + O[N+](=O)[O-] -> CN(C)c1cc(OCCl)ccc1[N+](=O)[O-] + O,-24.1,-22.0,16.1
CN(C)c1cccc(OCN)c1 + ClCl -> CN(C)c1cccc(OC(N)Cl)c1 + Cl,-32.3,-31.7,23.3
CN(C)c1cccc(OCN)c1 + O[N+](=O)[O-] -> CN(C)c1cccc(OCN)c1[N+](=O)[O-] + O,-23.2,-21.9,16.0
COC(=O)COc1cccc(C#N)c1 + ClCl -> COC(=O)COc1cc(C#N)ccc1Cl + Cl,-26.6,-25.9,19.0
COC(=O)COc1cccc(C#N)c1 + ClCl -> COC(=O)COc1cccc(C#N)c1Cl + Cl,-25.1,-24.4,17.9